Conformers (calculated, gas phase, atoms numbered as in the SMILES, hydrogens last, from a machine-learned potential, ±0.1 kcal/mol)

CNc1cc(NC(=O)[C@@H]2CSC[C@@H]3CC[C@@H]3C2)n(C)n1

conformer: shape, ΔE (kcal/mol)
1: C1-N2-C3-C4 -166°; C4-C5-N6-C7 117°; C5-N6-C7-O8 10°; N6-C7-C9-C10 55°, 0.00
2: C1-N2-C3-C4 -29°; C4-C5-N6-C7 119°; C5-N6-C7-O8 8°; N6-C7-C9-C10 54°, 0.12
3: C1-N2-C3-C4 31°; C4-C5-N6-C7 0°; C5-N6-C7-O8 -1°; N6-C7-C9-C10 47°, 0.25
4: C1-N2-C3-C4 -170°; C4-C5-N6-C7 -120°; C5-N6-C7-O8 -8°; N6-C7-C9-C10 38°, 0.34
5: C1-N2-C3-C4 28°; C4-C5-N6-C7 115°; C5-N6-C7-O8 10°; N6-C7-C9-C10 -136°, 1.06

CNc1cc(NC(=O)[C@@H]2CSC[C@@H]3CC[C@H]3C2)n(C)n1

1: C1-N2-C3-C4 30°; C4-C5-N6-C7 -101°; C5-N6-C7-O8 180°; N6-C7-C9-C10 -147°, 0.00
2: C1-N2-C3-C4 -167°; C4-C5-N6-C7 117°; C5-N6-C7-O8 5°; N6-C7-C9-C10 -53°, 0.50
3: C1-N2-C3-C4 167°; C4-C5-N6-C7 1°; C5-N6-C7-O8 1°; N6-C7-C9-C10 42°, 1.08
4: C1-N2-C3-C4 166°; C4-C5-N6-C7 -1°; C5-N6-C7-O8 1°; N6-C7-C9-C10 -121°, 1.92
5: C1-N2-C3-C4 29°; C4-C5-N6-C7 -7°; C5-N6-C7-O8 2°; N6-C7-C9-C10 -156°, 2.38

C[C@@H](F)c1ncnc([N+](=O)[O-])c1Br

1: C1-C2-C4-N5 -8°; N7-C8-N9-O10 92°, 0.00
2: C1-C2-C4-N5 -87°; N7-C8-N9-O10 -91°, 0.08

18
C[C@@H](F)c1ncnc([N+](=O)[O-])c1Br conformer 1, 0.00 kcal/mol
C -0.3621 0.1488 2.8674
C -0.0288 -0.7247 1.6905
F -0.9583 -1.7610 1.6134
C -0.0639 -0.0153 0.3552
N -0.5407 1.2295 0.3155
C -0.5920 1.8352 -0.8667
N -0.2130 1.3208 -2.0359
C 0.2618 0.0966 -1.9727
N 0.6912 -0.4731 -3.2600
O 1.8616 -0.3153 -3.5568
O -0.1633 -1.0494 -3.9074
C 0.3754 -0.6477 -0.8111
Br 1.0833 -2.3768 -0.8339
H 0.3687 0.9494 2.9612
H -1.3454 0.5938 2.7459
H -0.3435 -0.4584 3.7690
H 0.9482 -1.1959 1.8120
H -0.9792 2.8435 -0.8856

18
C[C@@H](F)c1ncnc([N+](=O)[O-])c1Br conformer 2, 0.08 kcal/mol
C -1.1356 1.2836 2.0380
C -0.9820 -0.1713 1.6523
F -2.1972 -0.8068 1.7841
C -0.5154 -0.3015 0.2232
N -1.4532 -0.3213 -0.7254
C -1.0500 -0.4118 -1.9868
N 0.2122 -0.4770 -2.4161
C 1.1175 -0.4399 -1.4655
N 2.5146 -0.4963 -1.9253
O 3.0151 -1.6033 -2.0052
O 3.0416 0.5720 -2.1787
C 0.8382 -0.3494 -0.1124
Br 2.2146 -0.2789 1.1572
H -1.8648 1.7564 1.3829
H -1.4779 1.3540 3.0676
H -0.1822 1.8022 1.9464
H -0.2778 -0.6794 2.3103
H -1.8177 -0.4314 -2.7466

Nc1ccc(COCC2CCC2)cc1

1: H15-N1-C2-C3 -156°; C4-C5-C6-O7 -130°; C5-C6-O7-C8 70°; C6-O7-C8-C9 -174°; O7-C8-C9-C10 -51°, 0.00
2: H15-N1-C2-C3 -156°; C4-C5-C6-O7 -135°; C5-C6-O7-C8 70°; C6-O7-C8-C9 -172°; O7-C8-C9-C10 71°, 0.01
3: H15-N1-C2-C3 -27°; C4-C5-C6-O7 -52°; C5-C6-O7-C8 -67°; C6-O7-C8-C9 179°; O7-C8-C9-C10 70°, 0.24
4: H15-N1-C2-C3 155°; C4-C5-C6-O7 -129°; C5-C6-O7-C8 68°; C6-O7-C8-C9 -172°; O7-C8-C9-C10 170°, 0.28
5: H15-N1-C2-C3 -26°; C4-C5-C6-O7 145°; C5-C6-O7-C8 178°; C6-O7-C8-C9 -179°; O7-C8-C9-C10 -52°, 0.73